## Bond lengths and angles, calculated (gas phase, atoms numbered as in the SMILES, hydrogens last)

### CCc1ncc(OC[C@H](C#N)/C=N\OC(C)C)[nH]1

bond	length (Å)
C1-C2	1.527
C2-C3	1.488
C3:N4	1.308
N4:C5	1.388
C5:C6	1.364
C6-O7	1.352
O7-C8	1.414
C8-C9	1.539
C9-C10	1.464
C10#N11	1.156
C9-C12	1.506
C12=N13	1.277
N13-O14	1.387
O14-C15	1.444
C15-C16	1.511
C15-C17	1.513
C6:N18	1.367
N18:C3	1.373

angle	value (degrees)
C1-C2-C3	113.0
C2-C3-N4	126.2
C2-C3-N18	122.8
N4-C3-N18	111.0
C3-N4-C5	106.4
N4-C5-C6	109.0
C5-C6-O7	135.4
C5-C6-N18	106.7
O7-C6-N18	117.9
C6-O7-C8	114.1
O7-C8-C9	111.6
C8-C9-C10	110.2
C8-C9-C12	110.1
C10-C9-C12	110.6

### FC(F)(F)O/C(=C/[C@H]1CO1)C1CC1

bond	length (Å)
F1-C2	1.321
C2-F3	1.333
C2-F4	1.334
C2-O5	1.346
O5-C6	1.398
C6=C7	1.335
C7-C8	1.472
C8-C9	1.464
C9-O10	1.427
C6-C11	1.479
C11-C12	1.506
C12-C13	1.498
O10-C8	1.439
C13-C11	1.504

angle	value (degrees)
F1-C2-F3	108.2
F1-C2-F4	108.1
F1-C2-O5	107.3
F3-C2-F4	107.4
F3-C2-O5	112.9
F4-C2-O5	112.8
C2-O5-C6	121.2
O5-C6-C7	124.2
O5-C6-C11	108.7
C7-C6-C11	127.1
C6-C7-C8	122.7
C7-C8-C9	120.3
C7-C8-O10	115.5
C9-C8-O10	58.8

### C[C@H](O)[C@H](O)C1CC1

bond	length (Å)
C1-C2	1.510
C2-O3	1.418
C2-C4	1.524
C4-O5	1.429
C4-C6	1.500
C6-C7	1.507
C7-C8	1.503
C8-C6	1.499

angle	value (degrees)
C1-C2-O3	107.7
C1-C2-C4	113.3
O3-C2-C4	110.0
C2-C4-O5	104.7
C2-C4-C6	114.0
O5-C4-C6	111.0
C4-C6-C7	117.9
C4-C6-C8	119.5
C7-C6-C8	60.0
C6-C7-C8	59.7
C7-C8-C6	60.3

### CO[C@](O)(CC(C)=O)CC(=O)O

bond	length (Å)
C1-O2	1.424
O2-C3	1.414
C3-O4	1.395
C3-C5	1.529
C5-C6	1.517
C6-C7	1.497
C6=O8	1.217
C3-C9	1.535
C9-C10	1.502
C10=O11	1.202
C10-O12	1.352

angle	value (degrees)
C1-O2-C3	115.2
O2-C3-O4	112.3
O2-C3-C5	103.7
O2-C3-C9	111.7
O4-C3-C5	111.2
O4-C3-C9	104.8
C5-C3-C9	113.2
C3-C5-C6	109.6
C5-C6-C7	117.5
C5-C6-O8	120.5
C7-C6-O8	122.1
C3-C9-C10	113.4
C9-C10-O11	125.4
C9-C10-O12	112.5